Calculated positions (Å) and forces (kcal/mol/Å, ±0.2), distorted molecules. Atoms in the order of the SMILES, hydrogens last

C=CCCC(=O)OCOC

Energy above the relaxed shape: 192.6 kcal/mol

C1: at (2.526, 0.280, 0.311); force (49.0, 34.1, -152.7)
C2: at (2.017, -0.763, -0.347); force (6.4, -62.7, 58.2)
C3: at (1.243, -1.929, 0.414); force (-47.3, 17.1, -76.4)
C4: at (-0.201, -2.076, -0.279); force (166.1, 150.9, -229.5)
C5: at (-1.014, -0.854, -0.615); force (-56.6, 79.3, -33.5)
O6: at (-1.387, -0.372, -1.809); force (47.0, -55.6, 159.0)
O7: at (-1.396, -0.330, 0.695); force (-8.1, 22.3, -81.7)
C8: at (-2.254, 1.016, 0.713); force (283.9, 15.0, 145.9)
O9: at (-1.348, 2.108, 1.024); force (-24.7, -16.3, -97.1)
C10: at (-0.680, 2.680, -0.407); force (81.0, -199.9, 142.9)
H11: at (2.054, 0.373, 1.161); force (-33.0, 36.5, 113.4)
H12: at (3.125, 1.151, -0.337); force (-37.0, -56.0, 53.4)
H13: at (2.381, -1.096, -1.256); force (9.0, -3.8, -47.6)
H14: at (0.892, -1.614, 1.353); force (14.3, 3.1, 41.5)
H15: at (1.615, -2.997, 0.315); force (5.5, 38.9, 11.3)
H16: at (-0.732, -2.717, 0.074); force (-142.5, -172.0, 107.8)
H17: at (-0.075, -2.421, -1.519); force (3.6, 8.4, 78.5)
H18: at (-2.720, 0.952, -0.049); force (-137.1, 3.9, -229.0)
H19: at (-2.663, 0.874, 1.567); force (-80.8, -21.7, 119.8)
H20: at (-0.121, 3.307, 0.028); force (64.0, 154.7, 43.9)
H21: at (-1.289, 2.410, -1.082); force (-102.8, -5.3, -121.9)
H22: at (0.288, 1.889, -0.495); force (-60.0, 29.0, -6.2)

Bond to hydrogen, length, relaxed length, force on H away from its neighbour:
C1–H11 0.977 1.082 118.1
C1–H12 1.240 1.081 -85.1
C2–H13 1.034 1.085 46.2
C3–H14 1.051 1.089 33.2
C3–H15 1.135 1.091 -35.8
C4–H16 0.904 1.090 247.7
C4–H17 1.293 1.088 -77.2
C8–H18 0.895 1.090 265.9
C8–H19 0.957 1.084 144.6
C10–H20 0.946 1.085 160.5
C10–H21 0.948 1.091 154.3
C10–H22 1.253 1.091 -64.2

CC#C[C@@H]1O[C@@H]1[Si](C)(C)C

Energy above the relaxed shape: 39.0 kcal/mol

C1: at (1.284, 3.268, 1.554); force (0.4, 0.6, 0.0)
C2: at (0.175, 2.529, 0.961); force (388.2, 267.3, 205.2)
C3: at (-0.625, 1.974, 0.538); force (-449.5, -309.0, -238.8)
C4: at (-1.831, 1.177, -0.122); force (49.6, 25.2, 30.6)
O5: at (-2.394, 0.096, 0.616); force (3.7, 7.7, -1.1)
C6: at (-1.684, -0.209, -0.615); force (3.5, 4.6, 0.6)
Si7: at (-0.096, -1.220, -0.481); force (-0.6, -0.1, -0.5)
C8: at (0.474, -1.261, 1.288); force (-0.2, 0.4, 0.2)
C9: at (-0.506, -2.944, -1.067); force (0.0, -0.3, -0.1)
C10: at (1.182, -0.451, -1.603); force (0.0, -0.1, 0.1)
H11: at (2.235, 2.937, 1.140); force (-0.4, 0.5, 0.3)
H12: at (1.180, 4.334, 1.363); force (0.6, -0.1, 0.2)
H13: at (1.309, 3.117, 2.631); force (0.3, 0.2, 0.0)
H14: at (-2.572, 1.802, -0.607); force (4.0, 2.7, 2.9)
H15: at (-2.368, -0.458, -1.426); force (0.2, -0.1, 0.1)
H16: at (1.348, -1.907, 1.390); force (0.0, 0.2, 0.0)
H17: at (0.736, -0.265, 1.642); force (0.1, 0.0, 0.2)
H18: at (-0.315, -1.647, 1.934); force (0.1, 0.0, -0.1)
H19: at (-0.864, -2.942, -2.098); force (0.1, 0.1, 0.3)
H20: at (0.373, -3.590, -1.023); force (0.0, -0.1, -0.1)
H21: at (-1.280, -3.393, -0.444); force (-0.1, -0.1, -0.1)
H22: at (0.824, -0.398, -2.632); force (-0.1, 0.0, -0.2)
H23: at (1.420, 0.562, -1.278); force (0.1, 0.2, 0.1)
H24: at (2.103, -1.035, -1.602); force (0.1, 0.1, 0.1)

Bond to hydrogen, length, relaxed length, force on H away from its neighbour:
C1–H11 1.089 1.089 -0.6
C1–H12 1.088 1.088 -0.2
C1–H13 1.088 1.088 0.0
C4–H14 1.084 1.084 -2.5
C6–H15 1.090 1.090 -0.2
C8–H16 1.092 1.092 -0.1
C8–H17 1.089 1.089 0.1
C8–H18 1.090 1.090 -0.1
C9–H19 1.091 1.091 -0.3
C9–H20 1.092 1.092 0.1
C9–H21 1.090 1.090 0.1
C10–H22 1.091 1.091 0.2
C10–H23 1.090 1.090 0.2
C10–H24 1.091 1.091 0.0